Reaction enthalpies from bond strengths, computed (gas phase, 298.15 K, bond dissociation enthalpies in kcal/mol, ±0.5 kcal/mol)

CC(=O)NC(C)CCS(C)(=O)=O + chloromethane (CCl) → dimethyl sulfone (CS(C)(=O)=O) + CC(=O)NC(C)CCCl; broken S-C in CC(=O)NC(C)CCS(C)(=O)=O 74.0, C-Cl in chloromethane (CCl) 83.6; formed S-C in dimethyl sulfone (CS(C)(=O)=O) 72.3, C-Cl in CC(=O)NC(C)CCCl 84.9; ΔH 157.6 - 157.2 = 0.4 kcal/mol

CC(=O)NCCC(C)Br + hydrogen peroxide (OO) → CC(Br)CCO + CC(=O)NO; broken C-N in CC(=O)NCCC(C)Br 97.3, O-O in hydrogen peroxide (OO) 50.1; formed C-O in CC(Br)CCO 95.0, N-O in CC(=O)NO 70.3; ΔH 147.4 - 165.3 = -17.9 kcal/mol

CC(=O)NCCC(C)C + methane (C) → N-methylacetamide (CNC(C)=O) + CCC(C)C; broken N-C in CC(=O)NCCC(C)C 96.2, C-H in methane (C) 104.7; formed N-C in N-methylacetamide (CNC(C)=O) 94.3, C-H in CCC(C)C 101.2; ΔH 200.9 - 195.5 = 5.4 kcal/mol

CC(=O)NCCC(C)C1CC1 + hydrogen bromide (Br) → bromocyclopropane (BrC1CC1) + CCCCNC(C)=O; broken C-C in CC(=O)NCCC(C)C1CC1 97.5, Br-H in hydrogen bromide (Br) 87.2; formed C-Br in bromocyclopropane (BrC1CC1) 77.5, C-H in CCCCNC(C)=O 98.7; ΔH 184.7 - 176.2 = 8.5 kcal/mol

CC(=O)NCCC(C)C=O + water (O) → methanol (CO) + CC(C=O)CCNC=O; broken C-C in CC(=O)NCCC(C)C=O 89.2, O-H in water (O) 118.6; formed C-O in methanol (CO) 91.8, C-H in CC(C=O)CCNC=O 94.8; ΔH 207.8 - 186.6 = 21.2 kcal/mol